Bond lengths and angles (computed, isolated molecules, atoms numbered as in the SMILES, hydrogens last):

CO[C@@H]1CCCN[C@@H]1B(O)O:

{"bond": "C1-O2", "length_angstrom": 1.413}
{"bond": "O2-C3", "length_angstrom": 1.429}
{"bond": "C3-C4", "length_angstrom": 1.522}
{"bond": "C4-C5", "length_angstrom": 1.527}
{"bond": "C5-C6", "length_angstrom": 1.519}
{"bond": "C6-N7", "length_angstrom": 1.460}
{"bond": "N7-C8", "length_angstrom": 1.473}
{"bond": "C8-B9", "length_angstrom": 1.598}
{"bond": "B9-O10", "length_angstrom": 1.366}
{"bond": "B9-O11", "length_angstrom": 1.358}
{"bond": "C8-C3", "length_angstrom": 1.527}

{"angle": "C1-O2-C3", "value_degrees": 113.7}
{"angle": "O2-C3-C4", "value_degrees": 112.4}
{"angle": "O2-C3-C8", "value_degrees": 107.1}
{"angle": "C4-C3-C8", "value_degrees": 110.9}
{"angle": "C3-C4-C5", "value_degrees": 110.0}
{"angle": "C4-C5-C6", "value_degrees": 110.3}
{"angle": "C5-C6-N7", "value_degrees": 109.1}
{"angle": "C6-N7-C8", "value_degrees": 111.5}
{"angle": "N7-C8-B9", "value_degrees": 115.0}
{"angle": "N7-C8-C3", "value_degrees": 107.6}
{"angle": "B9-C8-C3", "value_degrees": 114.5}
{"angle": "C8-B9-O10", "value_degrees": 117.2}
{"angle": "C8-B9-O11", "value_degrees": 123.7}
{"angle": "O10-B9-O11", "value_degrees": 119.1}

CO[C@@H]1CCCN[C@@H]1C(=O)Oc1cccc2cnnnc12:

{"bond": "C1-O2", "length_angstrom": 1.413}
{"bond": "O2-C3", "length_angstrom": 1.414}
{"bond": "C3-C4", "length_angstrom": 1.515}
{"bond": "C4-C5", "length_angstrom": 1.525}
{"bond": "C5-C6", "length_angstrom": 1.518}
{"bond": "C6-N7", "length_angstrom": 1.465}
{"bond": "N7-C8", "length_angstrom": 1.452}
{"bond": "C8-C9", "length_angstrom": 1.519}
{"bond": "C9=O10", "length_angstrom": 1.196}
{"bond": "C9-O11", "length_angstrom": 1.378}
{"bond": "O11-C12", "length_angstrom": 1.374}
{"bond": "C12:C13", "length_angstrom": 1.367}
{"bond": "C13:C14", "length_angstrom": 1.414}
{"bond": "C14:C15", "length_angstrom": 1.372}
{"bond": "C15:C16", "length_angstrom": 1.411}
{"bond": "C16:C17", "length_angstrom": 1.411}
{"bond": "C17:N18", "length_angstrom": 1.309}
{"bond": "N18:N19", "length_angstrom": 1.370}
{"bond": "N19:N20", "length_angstrom": 1.286}
{"bond": "N20:C21", "length_angstrom": 1.368}
{"bond": "C8-C3", "length_angstrom": 1.538}
{"bond": "C21:C12", "length_angstrom": 1.415}
{"bond": "C21:C16", "length_angstrom": 1.398}

{"angle": "C1-O2-C3", "value_degrees": 113.6}
{"angle": "O2-C3-C4", "value_degrees": 108.0}
{"angle": "O2-C3-C8", "value_degrees": 111.5}
{"angle": "C4-C3-C8", "value_degrees": 111.5}
{"angle": "C3-C4-C5", "value_degrees": 110.2}
{"angle": "C4-C5-C6", "value_degrees": 110.5}
{"angle": "C5-C6-N7", "value_degrees": 109.2}
{"angle": "C6-N7-C8", "value_degrees": 115.6}
{"angle": "N7-C8-C9", "value_degrees": 114.2}
{"angle": "N7-C8-C3", "value_degrees": 109.4}
{"angle": "C9-C8-C3", "value_degrees": 109.6}
{"angle": "C8-C9-O10", "value_degrees": 127.5}
{"angle": "C8-C9-O11", "value_degrees": 110.2}
{"angle": "O10-C9-O11", "value_degrees": 122.3}

CO[C@@H]1CCCN[C@H]2C[C@@]21S(C)(=O)=O:

{"bond": "C1-O2", "length_angstrom": 1.412}
{"bond": "O2-C3", "length_angstrom": 1.415}
{"bond": "C3-C4", "length_angstrom": 1.545}
{"bond": "C4-C5", "length_angstrom": 1.547}
{"bond": "C5-C6", "length_angstrom": 1.548}
{"bond": "C6-N7", "length_angstrom": 1.476}
{"bond": "N7-C8", "length_angstrom": 1.420}
{"bond": "C8-C9", "length_angstrom": 1.476}
{"bond": "C9-C10", "length_angstrom": 1.540}
{"bond": "C10-S11", "length_angstrom": 1.759}
{"bond": "S11-C12", "length_angstrom": 1.769}
{"bond": "S11=O13", "length_angstrom": 1.436}
{"bond": "S11=O14", "length_angstrom": 1.439}
{"bond": "C10-C3", "length_angstrom": 1.527}
{"bond": "C10-C8", "length_angstrom": 1.518}

{"angle": "C1-O2-C3", "value_degrees": 112.1}
{"angle": "O2-C3-C4", "value_degrees": 107.2}
{"angle": "O2-C3-C10", "value_degrees": 111.6}
{"angle": "C4-C3-C10", "value_degrees": 108.8}
{"angle": "C3-C4-C5", "value_degrees": 117.8}
{"angle": "C4-C5-C6", "value_degrees": 118.5}
{"angle": "C5-C6-N7", "value_degrees": 118.1}
{"angle": "C6-N7-C8", "value_degrees": 104.7}
{"angle": "N7-C8-C9", "value_degrees": 135.2}
{"angle": "N7-C8-C10", "value_degrees": 123.9}
{"angle": "C9-C8-C10", "value_degrees": 61.9}
{"angle": "C8-C9-C10", "value_degrees": 60.4}
{"angle": "C9-C10-S11", "value_degrees": 110.5}
{"angle": "C9-C10-C3", "value_degrees": 130.2}

CO[C@@H]1CCCNC[C@@H](/N=C/[C@]23C[C@@H]2CCCSC[C@@H]3N(C)C)C1:

{"bond": "C1-O2", "length_angstrom": 1.408}
{"bond": "O2-C3", "length_angstrom": 1.426}
{"bond": "C3-C4", "length_angstrom": 1.523}
{"bond": "C4-C5", "length_angstrom": 1.525}
{"bond": "C5-C6", "length_angstrom": 1.535}
{"bond": "C6-N7", "length_angstrom": 1.462}
{"bond": "N7-C8", "length_angstrom": 1.457}
{"bond": "C8-C9", "length_angstrom": 1.531}
{"bond": "C9-N10", "length_angstrom": 1.459}
{"bond": "N10=C11", "length_angstrom": 1.271}
{"bond": "C11-C12", "length_angstrom": 1.485}
{"bond": "C12-C13", "length_angstrom": 1.514}
{"bond": "C13-C14", "length_angstrom": 1.489}
{"bond": "C14-C15", "length_angstrom": 1.503}
{"bond": "C15-C16", "length_angstrom": 1.529}
{"bond": "C16-C17", "length_angstrom": 1.528}
{"bond": "C17-S18", "length_angstrom": 1.830}
{"bond": "S18-C19", "length_angstrom": 1.816}
{"bond": "C19-C20", "length_angstrom": 1.544}
{"bond": "C20-N21", "length_angstrom": 1.466}
{"bond": "N21-C22", "length_angstrom": 1.456}
{"bond": "N21-C23", "length_angstrom": 1.458}
{"bond": "C9-C24", "length_angstrom": 1.536}
{"bond": "C24-C3", "length_angstrom": 1.521}
{"bond": "C14-C12", "length_angstrom": 1.522}
{"bond": "C20-C12", "length_angstrom": 1.514}

{"angle": "C1-O2-C3", "value_degrees": 114.3}
{"angle": "O2-C3-C4", "value_degrees": 110.7}
{"angle": "O2-C3-C24", "value_degrees": 105.0}
{"angle": "C4-C3-C24", "value_degrees": 115.7}
{"angle": "C3-C4-C5", "value_degrees": 116.2}
{"angle": "C4-C5-C6", "value_degrees": 115.9}
{"angle": "C5-C6-N7", "value_degrees": 113.1}
{"angle": "C6-N7-C8", "value_degrees": 115.2}
{"angle": "N7-C8-C9", "value_degrees": 114.8}
{"angle": "C8-C9-N10", "value_degrees": 105.9}
{"angle": "C8-C9-C24", "value_degrees": 114.0}
{"angle": "N10-C9-C24", "value_degrees": 108.2}
{"angle": "C9-N10-C11", "value_degrees": 116.7}
{"angle": "N10-C11-C12", "value_degrees": 123.3}

CO[C@@H]1CCCNC[C@H](/N=C/[C@@]23C[C@H]2CCCSC[C@@H]3N(C)C)C1:

{"bond": "C1-O2", "length_angstrom": 1.407}
{"bond": "O2-C3", "length_angstrom": 1.427}
{"bond": "C3-C4", "length_angstrom": 1.542}
{"bond": "C4-C5", "length_angstrom": 1.525}
{"bond": "C5-C6", "length_angstrom": 1.521}
{"bond": "C6-N7", "length_angstrom": 1.460}
{"bond": "N7-C8", "length_angstrom": 1.462}
{"bond": "C8-C9", "length_angstrom": 1.530}
{"bond": "C9-N10", "length_angstrom": 1.456}
{"bond": "N10=C11", "length_angstrom": 1.270}
{"bond": "C11-C12", "length_angstrom": 1.483}
{"bond": "C12-C13", "length_angstrom": 1.516}
{"bond": "C13-C14", "length_angstrom": 1.485}
{"bond": "C14-C15", "length_angstrom": 1.501}
{"bond": "C15-C16", "length_angstrom": 1.528}
{"bond": "C16-C17", "length_angstrom": 1.529}
{"bond": "C17-S18", "length_angstrom": 1.825}
{"bond": "S18-C19", "length_angstrom": 1.813}
{"bond": "C19-C20", "length_angstrom": 1.535}
{"bond": "C20-N21", "length_angstrom": 1.464}
{"bond": "N21-C22", "length_angstrom": 1.453}
{"bond": "N21-C23", "length_angstrom": 1.456}
{"bond": "C9-C24", "length_angstrom": 1.527}
{"bond": "C24-C3", "length_angstrom": 1.522}
{"bond": "C14-C12", "length_angstrom": 1.529}
{"bond": "C20-C12", "length_angstrom": 1.526}

{"angle": "C1-O2-C3", "value_degrees": 112.5}
{"angle": "O2-C3-C4", "value_degrees": 110.5}
{"angle": "O2-C3-C24", "value_degrees": 105.4}
{"angle": "C4-C3-C24", "value_degrees": 113.9}
{"angle": "C3-C4-C5", "value_degrees": 115.4}
{"angle": "C4-C5-C6", "value_degrees": 114.0}
{"angle": "C5-C6-N7", "value_degrees": 112.9}
{"angle": "C6-N7-C8", "value_degrees": 116.4}
{"angle": "N7-C8-C9", "value_degrees": 113.2}
{"angle": "C8-C9-N10", "value_degrees": 107.3}
{"angle": "C8-C9-C24", "value_degrees": 115.4}
{"angle": "N10-C9-C24", "value_degrees": 107.0}
{"angle": "C9-N10-C11", "value_degrees": 117.5}
{"angle": "N10-C11-C12", "value_degrees": 124.4}

CO[C@@H]1CCCO[C@H](C)CC1:

{"bond": "C1-O2", "length_angstrom": 1.407}
{"bond": "O2-C3", "length_angstrom": 1.427}
{"bond": "C3-C4", "length_angstrom": 1.536}
{"bond": "C4-C5", "length_angstrom": 1.527}
{"bond": "C5-C6", "length_angstrom": 1.517}
{"bond": "C6-O7", "length_angstrom": 1.420}
{"bond": "O7-C8", "length_angstrom": 1.426}
{"bond": "C8-C9", "length_angstrom": 1.520}
{"bond": "C8-C10", "length_angstrom": 1.522}
{"bond": "C10-C11", "length_angstrom": 1.524}
{"bond": "C11-C3", "length_angstrom": 1.524}

{"angle": "C1-O2-C3", "value_degrees": 112.6}
{"angle": "O2-C3-C4", "value_degrees": 110.7}
{"angle": "O2-C3-C11", "value_degrees": 104.4}
{"angle": "C4-C3-C11", "value_degrees": 114.2}
{"angle": "C3-C4-C5", "value_degrees": 114.8}
{"angle": "C4-C5-C6", "value_degrees": 115.2}
{"angle": "C5-C6-O7", "value_degrees": 110.4}
{"angle": "C6-O7-C8", "value_degrees": 116.5}
{"angle": "O7-C8-C9", "value_degrees": 111.5}
{"angle": "O7-C8-C10", "value_degrees": 112.7}
{"angle": "C9-C8-C10", "value_degrees": 112.0}
{"angle": "C8-C10-C11", "value_degrees": 115.1}
{"angle": "C10-C11-C3", "value_degrees": 117.2}